**Computed bonds broken and formed (gas phase, 298.15 K, bond dissociation enthalpies in kcal/mol, machine-learned potential, ±0.5 kcal/mol)**

CN(C)C1(CN)CCC1 + hydrogen chloride (Cl) → NCC1(Cl)CCC1 + dimethylamine (CNC); broken C-N in CN(C)C1(CN)CCC1 79.6, Cl-H in hydrogen chloride (Cl) 103.0; formed C-Cl in NCC1(Cl)CCC1 88.8, N-H in dimethylamine (CNC) 93.8; ΔH 182.6 - 182.6 = 0.0 kcal/mol